Electron affinities of radicals, calculated (gas phase, 298.15 K, from a machine-learned potential, ±3 kJ/mol)

radical,anion,electron affinity (kJ/mol)
CSCC=Cc1cccc([N]C(C)=O)c1,CSCC=Cc1cccc([N-]C(C)=O)c1,273
[CH2]C(=O)Nc1cccc(C=CCSC)c1,[CH2-]C(=O)Nc1cccc(C=CCSC)c1,202